# Table of single atoms of H and Li, H11Li11, computed

Start (Å):
H -3.62 -2.42 0.05
Li -1.84 -2.45 -0.03
H -0.23 -2.40 -0.04
Li 1.61 -2.48 0.03
H 3.27 -2.44 -0.12
H 3.58 -1.09 0.05
Li 3.67 0.75 0.09
H 3.61 2.39 0.06
Li 1.81 2.58 0.01
H 0.07 2.44 0.04
Li -1.39 2.41 -0.06
Li -3.26 2.60 0.00
H -3.51 0.99 0.03
H -3.68 -0.67 -0.08
H -3.55 -2.41 -1.77
H -3.59 -2.43 -3.62
Li -3.71 2.45 -1.91
Li -3.71 2.40 -3.52
Li 3.65 -2.50 -1.80
Li 3.59 -2.49 -3.59
Li 3.74 2.32 -1.81
H 3.66 2.46 -3.59

Relaxed: H7Li11 and 2 H2
Energy released: 430 kcal/mol, ±2%

Relaxed positions (Å):
H -4.65 -2.40 1.65
Li -3.49 -1.23 0.34
H -1.97 -1.66 -0.31
Li -0.31 -2.05 0.03
H 1.31 -2.42 0.03
H 3.58 -0.87 -1.91
Li 4.62 0.52 -2.15
H 4.38 2.33 -2.17
Li 2.82 2.85 -1.45
H 1.76 3.35 -0.29
Li 0.28 2.51 -0.02
Li -2.52 1.77 1.00
H -3.48 0.49 0.22
H -4.84 -1.70 1.83
H -4.55 -2.18 -1.26
H -5.00 -1.61 -1.07
Li -1.77 0.19 -0.80
Li 0.38 1.37 -2.91
Li 2.36 -1.43 -0.86
Li 2.84 -0.36 -3.56
Li 4.03 2.11 -3.92
H 4.39 0.43 -3.99

Heated to 2200 K, 1.5 ps at each temperature: H4Li6, HLi3, HLi2, 2 H2 (hydrogen) and H